Electron affinities of radicals, computed (isolated molecules, 298.15 K, ±0.5 kcal/mol):

radical: anion; electron affinity (kcal/mol)
[CH2]S(=O)(=O)c1nnsn1: [CH2-]S(=O)(=O)c1nnsn1; 66.9
[CH2]S(=O)(=O)c1noc(OC2NCCCO2)n1: [CH2-]S(=O)(=O)c1noc(OC2NCCCO2)n1; 64.4
[CH2]S(=O)(=O)c1nsc(O)c1S: [CH2-]S(=O)(=O)c1nsc(O)c1S; 63.8
CS(=O)(=O)c1nsc([O])c1S: CS(=O)(=O)c1nsc([O-])c1S; 74.9
CS(=O)(=O)c1nsc(O)c1[S]: CS(=O)(=O)c1nsc(O)c1[S-]; 74.0
[CH2]S(=O)(=O)c1nsnc1OC1CCCCC1: [CH2-]S(=O)(=O)c1nsnc1OC1CCCCC1; 62.8